Distorted molecules, calculated positions (Å) and forces (kJ/mol/Å, ±0.9). Atoms in the order of the SMILES, hydrogens last

# COCCC(=O)OC(=O)CBr

Energy above the relaxed shape: 593.9 kJ/mol

{"atoms": ["C", "O", "C", "C", "C", "O", "O", "C", "O", "C", "Br", "H", "H", "H", "H", "H", "H", "H", "H", "H"],
 "positions": [[2.154, 3.087, -0.248], [2.114, 1.915, -0.582], [0.798, 1.393, -0.324], [0.876, -0.255, -0.39], [-0.582, -0.834, -0.333], [-1.52, -0.211, -0.258], [-0.656, -2.051, -0.554], [-1.579, -2.805, -0.127], [-1.915, -3.866, -0.794], [-2.217, -2.517, 1.107], [-1.127, -2.283, 2.637], [1.951, 3.464, 0.675], [3.076, 3.401, -0.529], [1.57, 3.667, -0.995], [0.427, 1.594, 0.583], [0.164, 1.819, -1.151], [1.298, -0.499, 0.278], [1.081, -0.433, -1.407], [-2.847, -1.715, 1.036], [-2.934, -3.438, 1.477]],
 "forces": [[-22.7, 903.9, -215.4], [-198.5, -1140.8, -31.5], [117.7, -322.0, -470.8], [-1256.9, 845.1, -1439.0], [674.4, 362.6, 27.9], [-650.4, 510.0, 95.8], [364.5, -521.9, -248.1], [-325.8, -763.4, -320.8], [150.5, 438.5, 249.6], [-287.4, -395.5, 333.9], [89.8, 41.2, 44.2], [-86.3, 28.1, 306.0], [316.4, 149.0, -18.2], [-62.0, 67.7, 48.4], [-106.1, 138.8, 334.2], [14.3, -56.5, 91.8], [1062.1, -625.8, 1451.0], [152.4, -83.8, -74.6], [-132.2, 215.2, -15.4], [186.2, 209.9, -148.9]]}

# OC/N=C/C=C/CF

Energy above the relaxed shape: 104.6 kJ/mol

{"atoms": ["O", "C", "N", "C", "C", "C", "C", "F", "H", "H", "H", "H", "H", "H", "H", "H"],
 "positions": [[-2.349, -2.235, 2.065], [-0.972, -1.725, 2.173], [-0.877, -0.516, 1.353], [-0.077, -0.456, 0.428], [0.163, 0.712, -0.481], [1.077, 0.776, -1.369], [1.187, 1.887, -2.338], [0.417, 2.859, -2.03], [-2.872, -1.455, 2.324], [-0.63, -1.419, 3.219], [-0.338, -2.51, 1.737], [0.701, -1.334, 0.16], [-0.622, 1.541, -0.237], [1.794, -0.118, -1.502], [2.258, 2.226, -2.258], [1.055, 1.589, -3.35]],
 "forces": [[161.7, 137.8, 83.0], [-52.6, 14.9, -40.6], [-212.8, -0.8, 222.7], [443.3, -121.1, -314.4], [-497.8, 69.5, 430.3], [274.8, -201.9, -262.7], [439.1, -197.6, 25.9], [-279.2, 332.7, 78.2], [4.2, -56.2, -21.5], [-76.4, -68.0, -119.6], [-12.6, 2.2, 42.0], [-151.4, 124.9, 65.6], [163.1, -125.7, -88.2], [-108.0, 146.0, 12.4], [-63.0, -5.9, -27.9], [-32.4, -50.7, -85.2]]}

# Fc1ccc(C[C@H](Br)Cc2ccccc2)cc1

Energy above the relaxed shape: 52.2 kJ/mol

{"atoms": ["F", "C", "C", "C", "C", "C", "C", "Br", "C", "C", "C", "C", "C", "C", "C", "C", "C", "H", "H", "H", "H", "H", "H", "H", "H", "H", "H", "H", "H", "H", "H"],
 "positions": [[-1.56, -2.623, 5.046], [-0.976, -2.286, 3.869], [-1.218, -0.984, 3.454], [-0.713, -0.595, 2.245], [0.049, -1.477, 1.431], [0.558, -1.003, 0.083], [-0.551, -0.971, -1.006], [-1.174, -2.748, -1.302], [-0.046, -0.339, -2.329], [0.277, 1.121, -2.105], [-0.747, 2.053, -2.036], [-0.465, 3.424, -1.835], [0.867, 3.822, -1.753], [1.893, 2.945, -1.839], [1.621, 1.55, -2.065], [0.246, -2.745, 1.897], [-0.306, -3.181, 3.105], [-1.752, -0.26, 4.104], [-0.85, 0.48, 1.932], [0.974, -0.01, 0.152], [1.326, -1.687, -0.253], [-1.408, -0.416, -0.591], [0.796, -0.888, -2.636], [-0.825, -0.459, -3.029], [-1.744, 1.721, -2.062], [-1.256, 4.085, -1.734], [1.11, 4.895, -1.615], [2.917, 3.243, -1.83], [2.394, 0.865, -2.151], [0.77, -3.462, 1.258], [-0.173, -4.215, 3.481]],
 "forces": [[46.1, -37.8, -24.3], [-136.6, 86.9, 82.4], [-25.4, 67.0, 70.7], [59.6, 135.6, -118.5], [-57.0, 154.6, -0.5], [-83.2, -65.0, -2.1], [67.2, 101.4, 75.2], [-30.0, -64.6, -27.8], [-66.7, 58.6, 209.0], [114.7, -30.0, -76.0], [104.8, 144.7, 62.6], [112.0, -243.9, -29.7], [-74.1, 225.7, 34.8], [40.2, -305.6, -81.8], [-206.6, 252.5, 74.0], [19.8, -120.6, -45.6], [70.5, -146.2, 36.1], [35.6, -77.7, -49.3], [11.5, -126.2, 19.5], [14.3, 33.7, 10.9], [32.2, -7.7, -14.7], [21.6, -16.4, -34.3], [109.9, -61.2, -51.9], [-76.6, -3.5, -98.1], [-112.0, -29.6, -14.6], [-117.6, 125.1, 9.1], [-28.7, -73.2, -6.5], [40.0, 34.6, 14.7], [131.2, -112.3, -16.7], [-9.1, 22.1, 34.7], [-7.4, 79.2, -41.2]]}

# CO[C@H]1COC(=O)[C@H]1c1ccncc1

Energy above the relaxed shape: 636.8 kJ/mol

{"atoms": ["C", "O", "C", "C", "O", "C", "O", "C", "C", "C", "C", "N", "C", "C", "H", "H", "H", "H", "H", "H", "H", "H", "H", "H", "H"],
 "positions": [[-1.64, -1.537, -0.19], [-1.695, -0.41, -0.814], [-0.539, 0.025, -1.59], [-0.867, 1.003, -2.66], [-0.424, 2.197, -2.169], [0.23, 1.997, -1.189], [0.444, 2.957, -0.272], [0.522, 0.531, -0.844], [0.785, 0.122, 0.575], [1.818, -0.766, 0.909], [1.884, -1.137, 2.118], [0.941, -0.876, 3.317], [0.119, 0.208, 2.873], [-0.019, 0.671, 1.598], [-0.956, -1.833, 0.358], [-2.669, -1.559, 0.467], [-1.747, -2.172, -1.041], [-0.148, -1.023, -2.096], [-0.116, 0.923, -3.479], [-1.768, 0.959, -3.082], [1.567, 0.428, -1.411], [2.524, -1.126, 0.032], [2.736, -1.814, 2.469], [-0.333, 0.487, 3.777], [-0.786, 1.479, 1.485]],
 "forces": [[-942.7, -202.9, -230.3], [109.4, 807.8, -233.5], [-278.1, -838.6, -236.5], [455.9, -202.7, -151.8], [-402.0, 350.1, -441.5], [471.6, 498.9, 1339.6], [-32.8, -396.9, -450.4], [522.3, 299.2, 3.7], [-170.5, 168.9, 9.8], [-3.9, 164.5, -701.5], [61.4, -401.7, 984.1], [162.1, 264.9, -600.1], [246.9, -419.4, 263.6], [-34.3, 75.4, -105.0], [683.7, -182.3, 510.9], [234.9, -34.7, -141.9], [-19.6, -230.3, 0.8], [-109.0, 204.8, 62.7], [-75.4, -117.0, -3.9], [-373.6, 36.7, -96.1], [-196.9, -31.9, 75.6], [-125.6, 68.8, 209.8], [-134.7, 82.2, -53.6], [-147.6, 122.5, 37.9], [98.3, -86.1, -51.9]]}

# CC(C)(C)CC(=O)/N=C/S

Energy above the relaxed shape: 55.2 kJ/mol

{"atoms": ["C", "C", "C", "C", "C", "C", "O", "N", "C", "S", "H", "H", "H", "H", "H", "H", "H", "H", "H", "H", "H", "H", "H"],
 "positions": [[1.552, -1.855, 0.706], [1.075, -0.61, -0.042], [0.884, -0.848, -1.592], [2.109, 0.5, 0.137], [-0.269, -0.206, 0.566], [-0.979, 0.985, -0.019], [-0.552, 1.711, -0.886], [-2.243, 1.201, 0.615], [-3.123, 1.734, -0.136], [-4.717, 2.151, 0.403], [1.665, -1.653, 1.772], [2.519, -2.181, 0.319], [0.847, -2.679, 0.588], [1.864, -1.325, -1.92], [0.625, -0.08, -2.102], [0.169, -1.734, -1.663], [1.818, 1.402, -0.396], [2.231, 0.745, 1.193], [3.077, 0.172, -0.243], [-0.975, -1.041, 0.517], [-0.157, 0.005, 1.634], [-2.937, 1.974, -1.184], [-4.52, 1.742, 1.663]],
 "forces": [[-5.0, -3.8, -50.1], [-32.5, 70.2, -85.8], [253.9, -772.9, 455.2], [2.9, 1.2, 13.1], [2.6, 1.3, 10.3], [-1.3, -0.1, 1.9], [-0.1, -0.1, -0.7], [0.8, -0.4, -0.5], [0.0, 0.3, -0.3], [0.1, -0.8, 0.9], [-2.6, 6.4, -3.7], [0.2, -1.6, 1.2], [-0.6, -2.3, 1.3], [-101.7, 89.3, -4.2], [-162.3, 483.0, -314.1], [45.6, 125.5, -27.6], [-0.5, 1.2, 0.5], [2.6, 2.8, 2.5], [-0.5, -0.5, -0.5], [0.2, -0.3, -0.5], [-2.1, 1.0, 1.8], [0.2, 0.0, 0.3], [0.2, 0.7, -0.9]]}

# C=C[C@H]1C(=O)NC(=O)[C@@H]1COC

Energy above the relaxed shape: 25.7 kJ/mol

{"atoms": ["C", "C", "C", "C", "O", "N", "C", "O", "C", "C", "O", "C", "H", "H", "H", "H", "H", "H", "H", "H", "H", "H", "H"],
 "positions": [[0.927, 2.111, 1.95], [-0.064, 1.211, 2.108], [-0.564, 0.257, 0.976], [-2.118, 0.228, 0.945], [-2.848, 0.203, 1.918], [-2.485, 0.267, -0.396], [-1.388, 0.395, -1.289], [-1.485, 0.393, -2.457], [-0.113, 0.583, -0.441], [1.006, -0.274, -0.98], [0.613, -1.612, -0.795], [1.525, -2.478, -1.391], [1.522, 2.191, 1.025], [1.206, 2.667, 2.817], [-0.579, 1.093, 3.048], [-0.285, -0.74, 1.22], [-3.439, 0.185, -0.674], [0.151, 1.626, -0.579], [1.127, -0.062, -2.032], [1.93, -0.041, -0.413], [1.203, -3.507, -1.218], [1.658, -2.32, -2.457], [2.516, -2.369, -0.905]],
 "forces": [[-42.2, -112.1, -28.2], [15.7, -40.8, -160.5], [-36.4, 180.0, 107.0], [48.6, 38.7, 27.5], [39.4, -12.4, -102.1], [105.3, -0.7, 61.5], [-39.6, -7.2, 278.8], [-6.8, 0.4, -238.7], [-83.0, -25.3, -33.2], [-21.6, 16.3, 75.7], [-17.8, 17.8, -12.6], [103.0, -82.3, 57.1], [-45.9, 10.8, 59.7], [30.4, 47.9, 14.9], [-3.0, 7.4, 8.6], [33.0, -88.6, 23.2], [-34.5, -0.5, -31.8], [5.5, 25.7, 18.7], [24.5, 9.3, -37.5], [-16.4, -22.4, -34.6], [-12.2, 22.2, -5.6], [-18.2, 18.7, -23.1], [-27.7, -2.6, -24.9]]}